## Geometry and vibrations of O=C(O)[C@@H]1C[C@@]2(F)c3ncncc3C[C@H](O)[C@@H]2[C@@H](Cl)[C@@H]1Cl, C13H13Cl2FN2O3 (computed, isolated molecules, Å, at the energy minimum)

34
O=C(O)[C@@H]1C[C@@]2(F)c3ncncc3C[C@H](O)[C@@H]2[C@@H](Cl)[C@@H]1Cl C13H13Cl2FN2O3
H 1.8253 2.7114 3.3233
C 1.0003 1.4351 1.7970
N 0.4165 1.4445 4.1231
O 0.3437 2.5036 -1.1654
C -0.6767 -1.5704 0.2591
H 0.9909 -2.4055 -1.7133
H 0.1499 -2.1675 0.6489
H -1.2141 -3.1380 -1.0904
O -2.4683 -0.6886 -2.5558
C 0.5577 -0.3663 -2.1470
H 2.8628 1.5452 0.7903
H -1.0206 0.0657 4.6513
O -3.3636 -1.9011 -0.8978
C 1.1246 1.9141 3.1015
C 1.3396 1.6086 -0.7130
H 1.7398 -0.4502 -0.3749
C -0.4418 0.4645 3.8297
N -0.6596 -0.0671 2.6334
F -1.3836 0.6234 -0.1870
Cl 2.0198 -0.2166 -3.1667
C -1.0340 -2.0638 -1.1489
C -2.3325 -1.4526 -1.6414
Cl -0.2001 -2.5068 -3.6999
H -0.5047 2.2501 -0.7926
H -0.2150 0.2351 -2.6165
C -0.2506 -0.1178 0.2436
C 0.0628 0.4247 1.6212
H 2.1626 1.7245 -1.4144
C 0.1435 -1.8309 -2.0885
C 1.8561 1.9595 0.6794
H -4.1548 -1.4649 -1.2383
C 0.8928 0.1431 -0.7404
H 1.9472 3.0432 0.7514
H -1.5158 -1.6879 0.9391

Frequencies (harmonic, cm-1): 38, 57, 61, 84, 97, 127, 142, 160, 190, 205, 212, 240, 249, 274, 304, 321, 334, 345, 367, 384, 393, 426, 456, 465, 521, 549, 557, 589, 599, 616, 665, 689, 720, 747, 783, 802, 814, 834, 848, 859, 893, 903, 947, 968, 1004, 1010, 1025, 1030, 1048, 1093, 1103, 1126, 1131, 1143, 1154, 1191, 1204, 1209, 1224, 1245, 1254, 1258, 1273, 1286, 1295, 1310, 1319, 1324, 1340, 1369, 1374, 1378, 1389, 1407, 1432, 1441, 1454, 1470, 1482, 1489, 1608, 1625, 1828, 3014, 3027, 3062, 3070, 3079, 3095, 3107, 3146, 3148, 3160, 3198, 3772, 3822
Zero-point energy: 6.998 eV
Entropy at 298.15 K (vibrations below 60 cm^-1 counted as 60): 568.8 J/(mol K)
Rotational constants (GHz): 0.448, 0.213, 0.167